# Electron affinities of radicals, calculated (isolated molecules, 298.15 K, from a machine-learned potential, ±0.6 kcal/mol)

radical: anion; electron affinity (kcal/mol)
CCc1cccc(OP([O])(=O)O)c1: CCc1cccc(OP(=O)([O-])O)c1; 106.2
CN(C)c1cccc(OP([O])(=O)O)c1: CN(C)c1cccc(OP(=O)([O-])O)c1; 105.4